Heats of reaction, computed (isolated molecules, 298.15 K, ±0.6 kcal/mol):

reaction	type	ΔH (kcal/mol)	ΔG (kcal/mol)
Cc1cocc1C + O[N+](=O)[O-] ⇌ Cc1coc([N+](=O)[O-])c1C + O	nitration of the aromatic ring with nitric acid	-27.1	-26.4